Bond dissociation enthalpy by substituent (computed, isolated molecules, 298.15 K, ±0.02 eV)

substituent	molecule	product	bond dissociation enthalpy (eV)
aminomethyl	NCc1cc2cccc(CO)c2[nH]1	NCc1cc2[c]ccc(CO)c2[nH]1 + [H]	4.899
tert-butyl	CC(C)(C)c1cc2cccc(CO)c2[nH]1	CC(C)(C)c1cc2[c]ccc(CO)c2[nH]1 + [H]	4.901
ethyl	CCc1cc2cccc(CO)c2[nH]1	CCc1cc2[c]ccc(CO)c2[nH]1 + [H]	4.901
benzyl	OCc1cccc2cc(Cc3ccccc3)[nH]c12	OCc1cc[c]c2cc(Cc3ccccc3)[nH]c12 + [H]	4.901
cyclopropyl	OCc1cccc2cc(C3CC3)[nH]c12	OCc1cc[c]c2cc(C3CC3)[nH]c12 + [H]	4.902
amino	Nc1cc2cccc(CO)c2[nH]1	Nc1cc2[c]ccc(CO)c2[nH]1 + [H]	4.902
acetamido	CC(=O)Nc1cc2cccc(CO)c2[nH]1	CC(=O)Nc1cc2[c]ccc(CO)c2[nH]1 + [H]	4.904
methoxy	COc1cc2cccc(CO)c2[nH]1	COc1cc2[c]ccc(CO)c2[nH]1 + [H]	4.904
H	OCc1cccc2cc[nH]c12	OCc1cc[c]c2cc[nH]c12 + [H]	4.905
hydroxymethyl	OCc1cc2cccc(CO)c2[nH]1	OCc1cc2[c]ccc(CO)c2[nH]1 + [H]	4.905
phenyl	OCc1cccc2cc(-c3ccccc3)[nH]c12	OCc1cc[c]c2cc(-c3ccccc3)[nH]c12 + [H]	4.908
vinyl	C=Cc1cc2cccc(CO)c2[nH]1	C=Cc1cc2[c]ccc(CO)c2[nH]1 + [H]	4.909
acetoxy	CC(=O)Oc1cc2cccc(CO)c2[nH]1	CC(=O)Oc1cc2[c]ccc(CO)c2[nH]1 + [H]	4.910
methylthio	CSc1cc2cccc(CO)c2[nH]1	CSc1cc2[c]ccc(CO)c2[nH]1 + [H]	4.911
ethynyl	C#Cc1cc2cccc(CO)c2[nH]1	C#Cc1cc2[c]ccc(CO)c2[nH]1 + [H]	4.915
fluoro	OCc1cccc2cc(F)[nH]c12	OCc1cc[c]c2cc(F)[nH]c12 + [H]	4.916
methoxycarbonyl	COC(=O)c1cc2cccc(CO)c2[nH]1	COC(=O)c1cc2[c]ccc(CO)c2[nH]1 + [H]	4.917
formyl	O=Cc1cc2cccc(CO)c2[nH]1	O=Cc1cc2[c]ccc(CO)c2[nH]1 + [H]	4.921
methylsulfonyl	CS(=O)(=O)c1cc2cccc(CO)c2[nH]1	CS(=O)(=O)c1cc2[c]ccc(CO)c2[nH]1 + [H]	4.929
cyano	N#Cc1cc2cccc(CO)c2[nH]1	N#Cc1cc2[c]ccc(CO)c2[nH]1 + [H]	4.931

substituent	molecule	product	bond dissociation enthalpy (eV)
2-hydroxyethyl	O=C(CCCO)CC(O)Cl	O=C(CCCO)C[C](O)Cl + [H]	4.137
H	CC(=O)CC(O)Cl	CC(=O)C[C](O)Cl + [H]	4.144
4-methoxyphenyl	COc1ccc(CC(=O)CC(O)Cl)cc1	COc1ccc(CC(=O)C[C](O)Cl)cc1 + [H]	4.153
4-nitrophenyl	O=C(Cc1ccc([N+](=O)[O-])cc1)CC(O)Cl	O=C(C[C](O)Cl)Cc1ccc([N+](=O)[O-])cc1 + [H]	4.168
methoxymethyl	COCCC(=O)CC(O)Cl	COCCC(=O)C[C](O)Cl + [H]	4.174
cyano	N#CCC(=O)CC(O)Cl	N#CCC(=O)C[C](O)Cl + [H]	4.181

substituent	molecule	product	bond dissociation enthalpy (eV)
ethynyl	C#CCOC(=N)CCC#N	C#C[CH]OC(=N)CCC#N + [H]	3.811
dihydroxyboryl	N#CCCC(=N)OCB(O)O	N#CCCC(=N)O[CH]B(O)O + [H]	4.004
carboxy	N#CCCC(=N)OCC(=O)O	N#CCCC(=N)O[CH]C(=O)O + [H]	4.057
methoxycarbonyl	COC(=O)COC(=N)CCC#N	COC(=O)[CH]OC(=N)CCC#N + [H]	4.059
2-hydroxyethyl	N#CCCC(=N)OCCCO	N#CCCC(=N)O[CH]CCO + [H]	4.253
tert-butyl	CC(C)(C)COC(=N)CCC#N	CC(C)(C)[CH]OC(=N)CCC#N + [H]	4.293
H	COC(=N)CCC#N	[CH2]OC(=N)CCC#N + [H]	4.318
acetamido	CC(=O)NCOC(=N)CCC#N	CC(=O)N[CH]OC(=N)CCC#N + [H]	4.332